## Geometry (calculated, gas phase, Å, at the energy minimum)

### C=CO[C@@H](/C=C\[C@@H]1CO1)OC(F)(F)F, C8H9F3O3

Rotational constants (GHz): 0.745, 0.578, 0.405

23
C8H9F3O3
O -0.0078 1.4693 -1.2371
F 2.0386 1.8836 -0.4610
C -0.8450 2.0204 1.4516
H 1.4970 -3.8467 0.9706
O -1.3423 1.0894 0.5743
C -1.6555 2.7960 2.1590
C 1.2982 1.5187 -1.5178
H 1.4107 -2.7774 -1.2802
C -0.3941 0.4863 -0.2358
C 0.7751 -3.0615 0.7915
C -0.5597 -1.8865 -1.0616
C -1.0534 -0.6558 -0.9306
O 1.3397 -1.7664 0.5699
H -1.2340 3.4976 2.8593
F 1.4890 2.4041 -2.4784
H -2.7270 2.7376 2.0470
H -2.0052 -0.4090 -1.3829
H -0.1143 -3.0660 1.4079
F 1.7849 0.3401 -1.9278
H -1.1305 -2.6027 -1.6420
H 0.4891 0.1944 0.3257
C 0.7121 -2.4244 -0.5282
H 0.2344 2.0588 1.5266

### O=C(NCC1CC1)OCC1CC1, C9H15NO2

Rotational constants (GHz): 3.338, 0.345, 0.334

27
C9H15NO2
C -1.0548 0.0308 -3.2455
H 0.1563 -1.2892 -4.5540
H -0.8959 -2.0009 -2.3938
C -1.4859 -1.3965 -3.0654
O 0.4587 -1.0981 -0.4000
H 0.4277 -0.2722 4.8767
H 2.2377 -0.1825 4.7182
H 0.2095 1.9765 3.8049
H -1.4810 -0.8729 -5.2307
C -0.0041 0.0073 -0.2235
H 0.9189 -0.2543 -2.4782
H 2.0107 0.0089 2.2373
C 0.1576 0.5224 -2.5232
N -0.4529 0.4861 0.9634
H -1.8362 0.7651 -3.3846
H -0.1499 -1.2781 1.9596
C 1.2757 0.0987 4.3197
H 2.0189 2.0843 3.6391
H 0.5686 1.4090 -3.0015
H -0.6401 1.4725 0.9981
C -0.8540 -0.9617 -4.3574
C 1.1457 1.4521 3.6732
H -0.9882 -0.0389 2.8935
C 1.1294 0.2077 2.8318
O -0.1611 0.9435 -1.1858
C -0.1664 -0.2168 2.1977
H -2.5449 -1.6028 -3.0695